Calculated positions (Å), relaxed positions (Å), forces (kJ/mol/Å, ±0.9) and work on the way back, half of force times distance (kJ/mol), a distorted molecule. Atoms in the order of the SMILES, hydrogens last

## C=C(C)[C@@H](Br)CCc1ccncc1

atom x y z x0 y0 z0 Fx Fy Fz work
C1 -2.872 0.552 0.656 -2.997 0.549 0.658 -631.1 266.3 0.8 39.0
C2 -2.427 -0.105 -0.354 -2.444 -0.101 -0.369 -164.1 -92.3 -483.9 4.8
C3 -3.167 -0.363 -1.739 -3.160 -0.315 -1.669 32.0 524.6 360.1 25.3
C4 -1.110 -0.523 -0.363 -1.044 -0.614 -0.240 497.2 -233.3 315.2 46.4
Br5 -1.027 -2.656 -0.145 -1.085 -2.593 -0.211 -18.3 90.3 -50.2 5.0
C6 -0.085 -0.087 -1.387 -0.106 -0.148 -1.341 -119.1 -21.2 -247.8 -3.8
C7 1.378 -0.574 -1.215 1.358 -0.541 -1.128 19.7 -186.5 362.9 12.5
C8 1.999 -0.140 0.165 1.906 -0.020 0.170 -42.5 203.6 -76.4 14.0
C9 2.258 1.238 0.233 2.235 1.326 0.327 53.5 241.2 319.7 25.0
C10 2.577 1.782 1.557 2.694 1.777 1.557 203.1 -159.5 96.0 12.3
N11 2.781 0.887 2.721 2.844 0.992 2.629 29.1 826.9 -272.8 56.9
C12 2.526 -0.292 2.446 2.529 -0.296 2.473 98.5 -368.5 729.7 10.7
C13 2.188 -0.869 1.377 2.063 -0.841 1.282 -393.2 -336.6 -1001.5 67.4
H14 -4.018 1.033 0.501 -3.997 0.952 0.591 302.4 -126.6 64.8 11.2
H15 -2.491 0.683 1.609 -2.462 0.688 1.587 114.5 19.5 130.9 0.3
H16 -2.695 0.207 -2.511 -2.668 0.221 -2.483 16.8 30.7 -44.2 -0.2
H17 -3.169 -1.314 -1.942 -3.170 -1.372 -1.934 16.5 -510.1 -109.1 14.3
H18 -4.168 -0.031 -1.564 -4.186 0.038 -1.603 -69.3 25.7 -34.3 2.2
H19 -0.696 -0.393 0.669 -0.645 -0.359 0.738 -4.6 22.2 -85.0 -2.7
H20 -0.480 -0.573 -2.398 -0.447 -0.531 -2.303 90.1 138.1 161.5 12.1
H21 -0.189 1.098 -1.439 -0.187 0.943 -1.375 47.3 -231.9 -4.8 17.9
H22 2.003 -0.224 -1.968 1.944 -0.141 -1.957 82.0 95.1 -132.4 0.8
H23 1.611 -1.678 -1.164 1.449 -1.626 -1.155 -132.4 73.6 -64.1 12.3
H24 2.153 2.058 -0.526 2.142 2.018 -0.500 1.0 -139.5 25.0 3.1
H25 3.004 2.841 1.752 2.957 2.818 1.692 -125.5 -176.6 -50.8 6.5
H26 2.587 -0.959 3.331 2.655 -0.924 3.344 5.1 20.0 -30.1 0.3
H27 1.729 -1.857 1.185 1.819 -1.895 1.224 90.8 5.2 120.8 6.3

Sum of the work: 400.2 kJ/mol. Energy above the relaxed shape: 409.1 kJ/mol